**Conformers (calculated, isolated molecules, atoms numbered as in the SMILES, hydrogens last, from a machine-learned potential, ±0.4 kJ/mol)**

**CCO[C@@H]1CC[C@@]2(F)C[C@](C)(NC(C)=O)CC[C@H]12**

conformer,shape,ΔE (kJ/mol)
1,C1-C2-O3-C4 -177°; C2-O3-C4-C5 -74°; C9-C10-N12-C13 55°; C10-N12-C13-C14 -167°; C6 on C7 equatorial; F8 on C7 axial; C11 on C10 equatorial; N12 on C10 axial; C4 on C18 equatorial,0.00
2,C1-C2-O3-C4 -82°; C2-O3-C4-C5 -75°; C9-C10-N12-C13 55°; C10-N12-C13-C14 -166°; C6 on C7 equatorial; F8 on C7 axial; C11 on C10 equatorial; N12 on C10 axial; C4 on C18 equatorial,6.25
3,C1-C2-O3-C4 83°; C2-O3-C4-C5 -146°; C9-C10-N12-C13 55°; C10-N12-C13-C14 -167°; C6 on C7 equatorial; F8 on C7 axial; C11 on C10 equatorial; N12 on C10 axial; C4 on C18 equatorial,9.19
4,C1-C2-O3-C4 162°; C2-O3-C4-C5 47°; C9-C10-N12-C13 55°; C10-N12-C13-C14 -168°; C6 on C7 equatorial; F8 on C7 axial; C11 on C10 equatorial; N12 on C10 axial; C4 on C18 equatorial,14.83

**CCO[C@@H]1CC[C@]2(F)C[C@@](C)(NC(C)=O)CC[C@@H]12**

conformer,shape,ΔE (kJ/mol)
1,C1-C2-O3-C4 -168°; C2-O3-C4-C5 72°; C9-C10-N12-C13 -179°; C10-N12-C13-C14 -176°; C6 on C7 equatorial; F8 on C7 axial; C11 on C10 equatorial; N12 on C10 axial; C4 on C18 equatorial,0.00
2,C1-C2-O3-C4 111°; C2-O3-C4-C5 62°; C9-C10-N12-C13 -54°; C10-N12-C13-C14 166°; C6 on C7 equatorial; F8 on C7 axial; C11 on C10 equatorial; N12 on C10 axial; C4 on C18 equatorial,10.47
3,C1-C2-O3-C4 -68°; C2-O3-C4-C5 87°; C9-C10-N12-C13 -56°; C10-N12-C13-C14 171°; C6 on C7 equatorial; F8 on C7 axial; C11 on C10 equatorial; N12 on C10 axial; C4 on C18 equatorial,17.46
4,C1-C2-O3-C4 171°; C2-O3-C4-C5 -174°; C9-C10-N12-C13 -55°; C10-N12-C13-C14 178°,18.26
5,C1-C2-O3-C4 71°; C2-O3-C4-C5 -92°; C9-C10-N12-C13 -54°; C10-N12-C13-C14 178°,22.47